Relaxed molecules, computed positions (Å). Atoms in the order of the SMILES, hydrogens last

O=[N+]([O-])N/C=C/Br

Double bonds: O1=N2, C5=C6

C5=C6 E: N4 and Br7 on opposite sides

atom x y z
O1 -0.37 2.70 -0.78
N2 -0.41 1.51 -1.00
O3 -0.98 0.94 -1.91
N4 0.34 0.73 -0.14
C5 0.06 -0.64 -0.05
C6 0.33 -1.33 1.06
Br7 0.06 -3.19 1.13
H8 0.57 1.26 0.68
H9 -0.34 -1.08 -0.95
H10 0.73 -0.90 1.96

CC#CCSSCCCO

Triple bond: C2#C3

atom x y z
C1 -0.84 0.64 2.51
C2 -0.45 1.43 1.35
C3 -0.16 2.10 0.39
C4 0.15 2.90 -0.79
S5 1.31 2.10 -1.96
S6 0.42 0.31 -2.29
C7 1.31 -0.79 -1.14
C8 0.56 -2.10 -0.97
C9 -0.54 -2.04 0.09
O10 -1.63 -1.22 -0.25
H11 0.03 0.15 2.95
H12 -1.29 1.27 3.27
H13 -1.56 -0.12 2.22
H14 0.65 3.83 -0.51
H15 -0.76 3.15 -1.33
H16 1.42 -0.27 -0.19
H17 2.31 -0.96 -1.56
H18 0.13 -2.43 -1.92
H19 1.27 -2.87 -0.66
H20 -0.09 -1.72 1.03
H21 -0.95 -3.04 0.24
H22 -1.30 -0.34 -0.45